Calculated geometry and vibrations (gas phase, Å, at the energy minimum):

O=C(Nc1coc(C(F)(F)F)n1)[C@@H]1CCN[C@H]1Cl, C9H9ClF3N3O2

27
C9H9ClF3N3O2
Cl 0.462 1.053 3.737
H 4.190 1.700 1.736
H 0.103 1.977 1.306
C 1.258 0.379 2.185
H 0.817 -0.609 2.110
C -1.280 -0.708 -1.174
F -4.962 -2.422 -1.567
C 2.240 2.144 0.836
O -1.747 -1.909 -2.945
C -0.757 -1.175 -2.335
H 2.060 3.215 0.829
N 2.658 0.355 2.245
N -2.589 -1.134 -1.040
C -4.046 -2.529 -2.515
H 3.033 -0.103 3.062
C 0.548 0.551 -0.211
O 1.285 0.319 -1.148
H 2.991 2.358 2.869
C 0.942 1.344 1.026
N -0.735 0.079 -0.174
F -4.539 -2.008 -3.640
H 0.189 -1.094 -2.827
F -3.816 -3.823 -2.741
C -2.785 -1.826 -2.109
C 3.135 1.712 1.998
H -1.340 0.299 0.599
H 2.687 1.853 -0.112

Harmonic vibrations (cm^-1): 14, 18, 22, 47, 66, 87, 138, 151, 166, 205, 228, 248, 322, 331, 350, 371, 400, 408, 463, 506, 559, 585, 596, 620, 658, 677, 706, 749, 760, 767, 770, 824, 834, 894, 931, 966, 973, 1005, 1007, 1027, 1079, 1109, 1124, 1162, 1171, 1194, 1202, 1228, 1247, 1251, 1253, 1266, 1283, 1305, 1314, 1336, 1384, 1408, 1427, 1462, 1499, 1530, 1551, 1633, 1662, 1760, 3018, 3088, 3103, 3119, 3142, 3147, 3346, 3580, 3631
Zero-point energy: 5.236 eV
Entropy at 298.15 K (vibrations below 60 cm^-1 counted as 60): 545.6 J/(mol K)
Rotational constants (GHz): 0.956, 0.138, 0.127

O=C(Nc1cocc1Cl)c1cnoc1C(=O)OCS[C@@H]1CCCO1, C14H13ClN2O6S

37
C14H13ClN2O6S
H 0.866 -0.086 -5.884
H 2.482 -1.345 -0.892
O 2.065 0.395 -4.304
C -1.247 -0.466 0.056
H -1.033 1.457 -4.664
C 2.031 1.417 -3.327
H 0.233 -0.587 -4.299
C 0.591 1.937 -3.273
H 2.729 2.204 -3.618
H 1.537 -1.025 7.136
H 0.132 -0.642 2.451
O -1.963 -0.317 -1.072
C 1.968 -0.780 -1.663
O 0.547 -0.754 -1.386
Cl 2.381 -0.918 4.072
H 0.367 2.249 -5.409
C 0.946 -0.857 4.997
S 2.708 0.838 -1.727
C -3.350 -0.209 0.564
O -2.897 -0.465 3.333
C 0.822 -0.924 6.343
H 0.033 1.426 -2.491
C 0.210 -0.643 -0.109
C 0.748 0.209 -4.845
C -1.211 -0.721 5.538
H 0.564 3.005 -3.074
H -2.275 -0.645 5.635
N -0.647 -0.625 3.104
C 0.051 1.541 -4.643
C -1.904 -0.503 2.623
C -2.067 -0.405 1.148
H -4.288 -0.110 1.082
C -0.376 -0.724 4.463
N -3.300 -0.151 -0.738
H 2.049 -1.255 -2.634
O -0.484 -0.843 6.686
O 0.983 -0.679 0.821

Harmonic vibrations (cm^-1): 10, 12, 17, 40, 45, 53, 66, 80, 94, 104, 128, 169, 176, 209, 216, 229, 245, 250, 291, 305, 340, 353, 373, 402, 424, 451, 466, 507, 559, 591, 601, 615, 633, 636, 647, 729, 737, 748, 758, 771, 779, 799, 801, 806, 873, 890, 898, 914, 929, 929, 930, 940, 949, 950, 966, 973, 1048, 1066, 1091, 1105, 1118, 1131, 1159, 1201, 1209, 1215, 1222, 1238, 1271, 1272, 1296, 1300, 1307, 1316, 1330, 1346, 1351, 1359, 1385, 1395, 1436, 1465, 1491, 1503, 1509, 1532, 1567, 1625, 1650, 1654, 1720, 1766, 3022, 3051, 3066, 3087, 3110, 3123, 3129, 3144, 3186, 3270, 3298, 3333, 3440
Zero-point energy: 7.335 eV
Entropy at 298.15 K (vibrations below 60 cm^-1 counted as 60): 654.9 J/(mol K)
Rotational constants (GHz): 0.371, 0.106, 0.086